**Bonds broken and formed (calculated, gas phase, 298.15 K, bond dissociation enthalpies in kJ/mol, ±1.8 kJ/mol)**

O=CCOCO + S (hydrogen sulfide) -> O=CS + COCO: ΔH -1 kJ/mol
  broken: C-C in O=CCOCO 334, S-H in S (hydrogen sulfide) 380
  formed: C-S in O=CS 309, C-H in COCO 406